Conformers of N#C[C@@H]1CC[C@H](NC(=O)Nc2ncns2)CN1, calculated (gas phase, atoms numbered as in the SMILES, hydrogens last, machine-learned potential, ±0.1 kcal/mol):

conformer: shape | ΔE (kcal/mol)
1: C5-C6-N7-C8 161°; C6-N7-C8-O9 -2°; N7-C8-N10-C11 -2°; C8-N10-C11-N12 1°; C2 on C3 axial; N7 on C6 equatorial; hydrogen bond N7-H···N12 1.96 Å | 0.00
2: C5-C6-N7-C8 73°; C6-N7-C8-O9 8°; N7-C8-N10-C11 -178°; C8-N10-C11-N12 178°; C2 on C3 equatorial; N7 on C6 axial | 0.15
3: C5-C6-N7-C8 163°; C6-N7-C8-O9 -7°; N7-C8-N10-C11 180°; C8-N10-C11-N12 -179°; C2 on C3 axial; N7 on C6 equatorial | 0.44
4: C5-C6-N7-C8 73°; C6-N7-C8-O9 -164°; N7-C8-N10-C11 177°; C8-N10-C11-N12 -179°; C2 on C3 axial; N7 on C6 equatorial | 2.51
5: C5-C6-N7-C8 79°; C6-N7-C8-O9 2°; N7-C8-N10-C11 3°; C8-N10-C11-N12 -1°; hydrogen bond N7-H···N12 1.95 Å | 6.03